A molecule relaxed and distorted, calculated positions (Å). Atoms in the order of the SMILES, hydrogens last

**O=C(O)/N=C/C=C\c1ccccc1**

0.451 eV higher:
atom x y z
O1 3.238 -1.149 1.579
C2 3.446 0.038 1.602
O3 4.267 0.628 2.480
N4 2.921 1.007 0.722
C5 1.782 0.691 0.222
C6 1.160 1.551 -0.764
C7 -0.074 1.368 -1.273
C8 -1.084 0.342 -0.751
C9 -1.297 0.056 0.486
C10 -2.240 -0.903 0.836
C11 -2.966 -1.561 -0.149
C12 -2.762 -1.243 -1.487
C13 -1.829 -0.277 -1.838
H14 4.601 -0.080 3.045
H15 1.288 -0.239 0.500
H16 1.778 2.358 -1.134
H17 -0.374 2.013 -2.090
H18 -0.760 0.589 1.257
H19 -2.410 -1.130 1.879
H20 -3.697 -2.309 0.125
H21 -3.331 -1.745 -2.257
H22 -1.674 -0.029 -2.880

Relaxed:
atom x y z
O1 3.238 -1.149 1.579
C2 3.446 0.038 1.602
O3 4.267 0.628 2.480
N4 2.921 1.007 0.722
C5 1.782 0.691 0.222
C6 1.160 1.551 -0.764
C7 -0.074 1.368 -1.273
C8 -1.065 0.368 -0.859
C9 -1.297 0.056 0.486
C10 -2.240 -0.903 0.836
C11 -2.966 -1.561 -0.149
C12 -2.762 -1.243 -1.487
C13 -1.829 -0.277 -1.838
H14 4.601 -0.080 3.045
H15 1.288 -0.239 0.500
H16 1.778 2.358 -1.134
H17 -0.374 2.013 -2.090
H18 -0.760 0.589 1.257
H19 -2.410 -1.130 1.879
H20 -3.697 -2.309 0.125
H21 -3.331 -1.745 -2.257
H22 -1.674 -0.029 -2.880